Conformers, computed (gas phase, atoms numbered as in the SMILES, hydrogens last, ±0.1 kcal/mol)

O=[N+]([O-])C1(/C=N\c2nnco2)CCNCC1:

conformer	shape	energy above the lowest (kcal/mol)
1	O1-N2-C4-C5 -103°; N2-C4-C5-N6 163°; C5-N6-C7-N8 54°; N2 on C4 axial; C5 on C4 equatorial	0.00
2	O1-N2-C4-C5 156°; N2-C4-C5-N6 -68°; C5-N6-C7-N8 18°; N2 on C4 equatorial; C5 on C4 axial	1.11
3	O1-N2-C4-C5 -156°; N2-C4-C5-N6 70°; C5-N6-C7-N8 -23°; N2 on C4 equatorial; C5 on C4 axial	1.12
4	O1-N2-C4-C5 37°; N2-C4-C5-N6 76°; C5-N6-C7-N8 -37°; N2 on C4 axial; C5 on C4 equatorial	2.78

O=[N+]([O-])[C@]1(CC2CCCCCCC2)O[C@H]1Cl:

conformer	shape	energy above the lowest (kcal/mol)
1	O1-N2-C4-C5 -121°; N2-C4-C5-C6 52°; C4-C5-C6-C7 62°	0.00
2	O1-N2-C4-C5 -29°; N2-C4-C5-C6 -60°; C4-C5-C6-C7 176°	0.56
3	O1-N2-C4-C5 -132°; N2-C4-C5-C6 55°; C4-C5-C6-C7 65°	1.36
4	O1-N2-C4-C5 -117°; N2-C4-C5-C6 50°; C4-C5-C6-C7 63°	1.99
5	O1-N2-C4-C5 41°; N2-C4-C5-C6 55°; C4-C5-C6-C7 -179°	2.04

O=[N+]([O-])[C@]1(CC2CCCCCCC2)O[C@@H]1Cl:

conformer	shape	energy above the lowest (kcal/mol)
1	O1-N2-C4-C5 123°; N2-C4-C5-C6 -57°; C4-C5-C6-C7 -59°	0.00
2	O1-N2-C4-C5 -55°; N2-C4-C5-C6 -92°; C4-C5-C6-C7 -171°	0.41
3	O1-N2-C4-C5 101°; N2-C4-C5-C6 62°; C4-C5-C6-C7 -172°	1.03
4	O1-N2-C4-C5 124°; N2-C4-C5-C6 -57°; C4-C5-C6-C7 177°	1.49
5	O1-N2-C4-C5 120°; N2-C4-C5-C6 -52°; C4-C5-C6-C7 -63°	1.97

O=[N+]([O-])[C@]1(CCc2ccc(Cl)nc2)CCCC[C@@H]1C(F)(F)F:

conformer	shape	energy above the lowest (kcal/mol)
1	O1-N2-C4-C5 -53°; N2-C4-C5-C6 -57°; C4-C5-C6-C7 178°; C5-C6-C7-C8 99°; C17-C18-C19-F20 -63°; N2 on C4 equatorial; C5 on C4 axial; C19 on C18 axial	0.00
2	O1-N2-C4-C5 -18°; N2-C4-C5-C6 -68°; C4-C5-C6-C7 169°; C5-C6-C7-C8 -75°; C17-C18-C19-F20 -62°; N2 on C4 axial; C5 on C4 equatorial; C19 on C18 equatorial	0.38
3	O1-N2-C4-C5 -53°; N2-C4-C5-C6 -75°; C4-C5-C6-C7 60°; C5-C6-C7-C8 59°; C17-C18-C19-F20 57°; N2 on C4 equatorial; C5 on C4 axial; C19 on C18 axial	0.91
4	O1-N2-C4-C5 -63°; N2-C4-C5-C6 77°; C4-C5-C6-C7 180°; C5-C6-C7-C8 81°; C17-C18-C19-F20 175°; N2 on C4 equatorial; C5 on C4 axial; C19 on C18 axial	1.60
5	O1-N2-C4-C5 -173°; N2-C4-C5-C6 177°; C4-C5-C6-C7 179°; C5-C6-C7-C8 -80°; C17-C18-C19-F20 42°; N2 on C4 axial; C5 on C4 equatorial; C19 on C18 equatorial	1.70

O=[N+]([O-])[C@]1(CCc2ccccc2)C[C@H]2CCCN[C@@H]2C1:

conformer	shape	energy above the lowest (kcal/mol)
1	O1-N2-C4-C5 -48°; N2-C4-C5-C6 -63°; C4-C5-C6-C7 178°; C5-C6-C7-C8 99°; C13 on C14 equatorial; C20 on C19 equatorial	0.00
2	O1-N2-C4-C5 127°; N2-C4-C5-C6 -62°; C4-C5-C6-C7 -178°; C5-C6-C7-C8 90°; C13 on C14 equatorial; C20 on C19 equatorial	0.03
3	O1-N2-C4-C5 -61°; N2-C4-C5-C6 -55°; C4-C5-C6-C7 -66°; C5-C6-C7-C8 -68°; C13 on C14 equatorial; C20 on C19 equatorial	0.34
4	O1-N2-C4-C5 -111°; N2-C4-C5-C6 52°; C4-C5-C6-C7 69°; C5-C6-C7-C8 -108°; C13 on C14 equatorial; C20 on C19 equatorial	0.66
5	O1-N2-C4-C5 150°; N2-C4-C5-C6 -65°; C4-C5-C6-C7 -179°; C5-C6-C7-C8 -92°; C13 on C14 equatorial; C20 on C19 equatorial	0.67

O=[N+]([O-])[C@]1(CCc2ccccc2)C[C@@H]2CCCN[C@H]2C1:

conformer	shape	energy above the lowest (kcal/mol)
1	O1-N2-C4-C5 -121°; N2-C4-C5-C6 54°; C4-C5-C6-C7 65°; C5-C6-C7-C8 -112°; C13 on C14 equatorial; C20 on C19 equatorial	0.00
2	O1-N2-C4-C5 111°; N2-C4-C5-C6 -54°; C4-C5-C6-C7 180°; C5-C6-C7-C8 92°; C13 on C14 equatorial; C20 on C19 equatorial	0.32
3	O1-N2-C4-C5 64°; N2-C4-C5-C6 56°; C4-C5-C6-C7 67°; C5-C6-C7-C8 -110°; C13 on C14 equatorial; C20 on C19 equatorial	1.30
4	O1-N2-C4-C5 -103°; N2-C4-C5-C6 -175°; C4-C5-C6-C7 175°; C5-C6-C7-C8 -89°; C13 on C14 equatorial; C20 on C19 equatorial	1.32
5	O1-N2-C4-C5 28°; N2-C4-C5-C6 -174°; C4-C5-C6-C7 180°; C5-C6-C7-C8 -88°; C13 on C14 equatorial; C20 on C19 equatorial	1.45